**Tautomeric equilibria (calculated, isolated molecules, 298.15 K, machine-learned potential, ±0.4 kcal/mol)**

{"tautomer_a": "C=CC=C(F)C(=O)CF", "tautomer_b": "C=CC=C(F)C(O)=CF", "delta_h_a_to_b_kcal_per_mol": 8.9, "delta_g_a_to_b_kcal_per_mol": 8.9}
{"tautomer_a": "Cc1ccnc(C)c1C", "tautomer_b": "C=C1NC=CC(C)=C1C", "delta_h_a_to_b_kcal_per_mol": 22.2, "delta_g_a_to_b_kcal_per_mol": 22.3}
{"tautomer_a": "COCC(=O)C=CO", "tautomer_b": "COC=C(O)CC=O", "delta_h_a_to_b_kcal_per_mol": 11.1, "delta_g_a_to_b_kcal_per_mol": 9.9}
{"tautomer_a": "COCC(=O)C=CO", "tautomer_b": "COC=C(O)C=CO", "delta_h_a_to_b_kcal_per_mol": 15.9, "delta_g_a_to_b_kcal_per_mol": 15.3}
{"tautomer_a": "COCC(=O)C=CO", "tautomer_b": "COCC(O)=CC=O", "delta_h_a_to_b_kcal_per_mol": 0.5, "delta_g_a_to_b_kcal_per_mol": 0.7}
{"tautomer_a": "COCC(=O)C=CO", "tautomer_b": "COCC(=O)CC=O", "delta_h_a_to_b_kcal_per_mol": 3.8, "delta_g_a_to_b_kcal_per_mol": 2.9}
{"tautomer_a": "CCC(=O)NCC#N", "tautomer_b": "CC=C(O)NCC#N", "delta_h_a_to_b_kcal_per_mol": 23.9, "delta_g_a_to_b_kcal_per_mol": 23.8}
{"tautomer_a": "CCC(=O)NCC#N", "tautomer_b": "CCC(O)=NCC#N", "delta_h_a_to_b_kcal_per_mol": 12.3, "delta_g_a_to_b_kcal_per_mol": 12.8}
{"tautomer_a": "N#Cc1nc(F)c[nH]1", "tautomer_b": "N#Cc1ncc(F)[nH]1", "delta_h_a_to_b_kcal_per_mol": 4.3, "delta_g_a_to_b_kcal_per_mol": 4.2}
{"tautomer_a": "OC=C(O)CC(F)F", "tautomer_b": "OCC(O)=CC(F)F", "delta_h_a_to_b_kcal_per_mol": 3.6, "delta_g_a_to_b_kcal_per_mol": 3.2}
{"tautomer_a": "OC=C(O)CC(F)F", "tautomer_b": "O=C(CO)CC(F)F", "delta_h_a_to_b_kcal_per_mol": -7.5, "delta_g_a_to_b_kcal_per_mol": -7.9}
{"tautomer_a": "OC=C(O)CC(F)F", "tautomer_b": "O=CC(O)CC(F)F", "delta_h_a_to_b_kcal_per_mol": -5.2, "delta_g_a_to_b_kcal_per_mol": -5.4}